**Computed binding of pairs of molecules (isolated molecules, best geometry found, against the relaxed molecules far apart, ±0.4 kJ/mol)**

pair,energy gained on contact (kJ/mol)
NC=O with Oc1ccccc1,47.4
O=CC/C=C/F with CNC(C)=O,32.5
C=C with [H][H],1.7
C[S@@](=O)/C=C/Br with CC=O,26.9
C=CC1=CC1 with CN,12.7
CS(=O)(=O)CF with C1CO1,30.4
C[C@@H]1C=N1 with CBr,16.2
CO[C@@H]1CS1 with Cc1ccccc1,21.2
NC/C=C/C[SiH3] with NC=O,32.7
CO/C=C/P with CC=O,17.8
CN(C)CC=N with Cc1ccccc1,19.9
C[O-] with CBr,66.3